**Conformers, calculated (gas phase, atoms numbered as in the SMILES, hydrogens last, machine-learned potential, ±0.4 kJ/mol)**

COCOC(=O)[C@H]1CCCC[C@@H](OC)CO1

conformer: shape | ΔE (kJ/mol)
- 1: C1-O2-C3-O4 67°; O2-C3-O4-C5 85°; C3-O4-C5-O6 6°; O4-C5-C7-C8 68°; C11-C12-O13-C14 -78° | 0.0
- 2: C1-O2-C3-O4 73°; O2-C3-O4-C5 -105°; C3-O4-C5-O6 -2°; O4-C5-C7-C8 -133°; C11-C12-O13-C14 -166° | 6.1
- 3: C1-O2-C3-O4 -70°; O2-C3-O4-C5 179°; C3-O4-C5-O6 1°; O4-C5-C7-C8 -112°; C11-C12-O13-C14 -167° | 6.6
- 4: C1-O2-C3-O4 75°; O2-C3-O4-C5 -102°; C3-O4-C5-O6 -1°; O4-C5-C7-C8 -103°; C11-C12-O13-C14 -83° | 8.5
- 5: C1-O2-C3-O4 68°; O2-C3-O4-C5 89°; C3-O4-C5-O6 5°; O4-C5-C7-C8 -163°; C11-C12-O13-C14 -151° | 8.9

C=C[C@H](O/C=C/C#CC)c1ccc([N+](=O)[O-])cc1

- 1: C1-C2-C3-O4 -125°; C2-C3-O4-C5 165°; C3-O4-C5-C6 4°; C2-C3-C10-C11 -88°; C12-C13-N14-O15 179° | 0.0
- 2: C1-C2-C3-O4 -131°; C2-C3-O4-C5 77°; C3-O4-C5-C6 0°; C2-C3-C10-C11 -66°; C12-C13-N14-O15 -179° | 2.5
- 3: C1-C2-C3-O4 4°; C2-C3-O4-C5 82°; C3-O4-C5-C6 -8°; C2-C3-C10-C11 80°; C12-C13-N14-O15 0° | 3.8
- 4: C1-C2-C3-O4 4°; C2-C3-O4-C5 83°; C3-O4-C5-C6 -9°; C2-C3-C10-C11 -113°; C12-C13-N14-O15 -179° | 3.8
- 5: C1-C2-C3-O4 -123°; C2-C3-O4-C5 68°; C3-O4-C5-C6 173°; C2-C3-C10-C11 -71°; C12-C13-N14-O15 -2° | 4.0

C#C[C@H]1CC[C@H]([SiH3])C1

conformer: shape; ΔE (kJ/mol)
- 1: differs in other angles; 0.0
- 2: differs in other angles; 6.4

C#C[C@H]1CC[C@@H]([SiH3])C1

- 1: differs in other angles; 0.0
- 2: differs in other angles; 0.1
- 3: differs in other angles; 6.2

C#CN1CN[C@H]2CCC[C@]21C[Si](C)(C)C

conformer: shape | ΔE (kJ/mol)
- 1: C9-C10-C11-Si12 178°; C10-C11-Si12-C13 62° | 0.0
- 2: C9-C10-C11-Si12 75°; C10-C11-Si12-C13 74° | 1.1
- 3: C9-C10-C11-Si12 -65°; C10-C11-Si12-C13 57° | 2.2
- 4: C9-C10-C11-Si12 -53°; C10-C11-Si12-C13 -58° | 2.9
- 5: C9-C10-C11-Si12 -179°; C10-C11-Si12-C13 70° | 5.9

C#CN1CN[C@H]2CCC[C@@]21C[Si](C)(C)C

- 1: C9-C10-C11-Si12 -91°; C10-C11-Si12-C13 41° | 0.0
- 2: C9-C10-C11-Si12 -89°; C10-C11-Si12-C13 -85° | 6.0
- 3: C9-C10-C11-Si12 160°; C10-C11-Si12-C13 -76° | 11.6